**Calculated electron affinities of radicals (gas phase, 298.15 K, from a machine-learned potential, ±2 kJ/mol)**

| radical | anion | electron affinity (kJ/mol) |
| --- | --- | --- |
| C#CC1CC(C[O])CCC1Cc1ccccc1 | C#CC1CC(C[O-])CCC1Cc1ccccc1 | 198 |
| [C]#CC1CC(CO)CCC1Cc1ccccc1 | [C-]#CC1CC(CO)CCC1Cc1ccccc1 | 315 |
| COCC([O])(C#N)C=O | COCC([O-])(C#N)C=O | 336 |
| CN(C)c1ccc(C([O])=O)cn1 | CN(C)c1ccc(C(=O)[O-])cn1 | 344 |